# Conformers (computed, gas phase, atoms numbered as in the SMILES, hydrogens last, ±0.1 kcal/mol)

## c1ncc(O[C@]23CCSC[C@@H]2O3)[nH]1

conformer: shape | energy above the lowest (kcal/mol)
- 1: C3-C4-O5-C6 121°; C4-O5-C6-C7 -83°; O5 on C6 axial; O12 on C6 equatorial; O12 on C11 equatorial | 0.00
- 2: C3-C4-O5-C6 123°; C4-O5-C6-C7 -80° | 3.94
- 3: C3-C4-O5-C6 -20°; C4-O5-C6-C7 -76° | 4.79

## c1ncc(O[C@H]2CNc3ncnnc32)cn1

- 1: C3-C4-O5-C6 -169°; C4-O5-C6-C7 164° | 0.00
- 2: C3-C4-O5-C6 -163°; C4-O5-C6-C7 158° | 0.62
- 3: C3-C4-O5-C6 177°; C4-O5-C6-C7 77° | 1.12